## Vibrations, calculated (isolated molecules, harmonic)

### C=CCC(=O)[C@@]1(N(C)CCS)O[C@]1(CCO)C(F)(F)F, C12H18F3NO3S

Harmonic vibrations (cm^-1): 27, 36, 50, 55, 60, 74, 86, 94, 111, 120, 131, 146, 155, 182, 214, 224, 236, 250, 261, 293, 302, 318, 334, 375, 380, 407, 422, 427, 455, 462, 492, 542, 567, 572, 589, 603, 639, 698, 723, 762, 782, 818, 857, 883, 911, 932, 950, 954, 960, 991, 999, 1006, 1016, 1030, 1068, 1084, 1093, 1121, 1136, 1149, 1155, 1180, 1203, 1226, 1239, 1251, 1258, 1262, 1272, 1307, 1326, 1348, 1360, 1370, 1384, 1406, 1409, 1434, 1446, 1450, 1472, 1473, 1484, 1493, 1500, 1509, 1522, 1523, 1698, 1763, 2714, 2970, 2996, 3018, 3056, 3065, 3070, 3081, 3099, 3107, 3114, 3121, 3122, 3140, 3145, 3173, 3240, 3821
Zero-point energy: 186.4 kcal/mol
Entropy at 298.15 K (vibrations below 60 cm^-1 counted as 60): 652.4 J/(mol K)
Rotational constants (GHz): 0.415, 0.252, 0.179

### C=CCC(=O)[C@@H]1[C@@H](Cl)[C@@H](C(=O)O)[C@]2(NC(C)=O)CCS[C@H]12, C14H18ClNO4S

Harmonic vibrations (cm^-1): 26, 30, 34, 40, 54, 60, 71, 78, 97, 120, 129, 138, 144, 171, 176, 206, 227, 264, 293, 299, 306, 332, 370, 398, 409, 420, 435, 487, 514, 531, 567, 600, 626, 636, 663, 665, 697, 709, 756, 771, 801, 824, 863, 881, 896, 909, 936, 940, 952, 962, 986, 994, 1007, 1017, 1024, 1049, 1060, 1073, 1098, 1110, 1135, 1148, 1150, 1179, 1195, 1218, 1229, 1245, 1254, 1273, 1282, 1300, 1308, 1313, 1321, 1326, 1347, 1357, 1374, 1390, 1407, 1436, 1445, 1471, 1479, 1490, 1494, 1502, 1538, 1699, 1743, 1772, 1800, 3005, 3058, 3075, 3076, 3077, 3088, 3117, 3129, 3134, 3141, 3142, 3144, 3144, 3151, 3181, 3239, 3642, 3757
Zero-point energy: 194.2 kcal/mol
Entropy at 298.15 K (vibrations below 60 cm^-1 counted as 60): 656.0 J/(mol K)
Rotational constants (GHz): 0.396, 0.217, 0.162

### C=CCC(=O)[C@@H]1[C@@H](Cl)[C@H](C(=O)O)[C@]2(NC(C)=O)CCS[C@H]12, C14H18ClNO4S

Harmonic vibrations (cm^-1): 31, 38, 44, 58, 63, 72, 75, 94, 106, 115, 140, 145, 167, 183, 209, 221, 231, 272, 300, 320, 330, 345, 400, 431, 444, 455, 460, 474, 530, 551, 565, 582, 625, 632, 648, 698, 702, 727, 746, 765, 827, 852, 871, 880, 899, 930, 942, 955, 961, 975, 985, 1004, 1014, 1027, 1032, 1064, 1080, 1092, 1110, 1133, 1140, 1168, 1177, 1199, 1205, 1219, 1231, 1250, 1255, 1262, 1292, 1299, 1312, 1320, 1324, 1328, 1360, 1365, 1384, 1387, 1413, 1441, 1455, 1473, 1478, 1494, 1495, 1509, 1553, 1700, 1712, 1760, 1820, 3021, 3038, 3055, 3062, 3072, 3078, 3089, 3089, 3120, 3130, 3144, 3147, 3148, 3154, 3177, 3239, 3392, 3634
Zero-point energy: 194.7 kcal/mol
Entropy at 298.15 K (vibrations below 60 cm^-1 counted as 60): 642.4 J/(mol K)
Rotational constants (GHz): 0.407, 0.188, 0.181

### C=CCC(=O)[C@@H]1[C@H](Cl)[C@@H](C(=O)O)[C@@]2(NC(C)=O)CCS[C@@H]12, C14H18ClNO4S

Harmonic vibrations (cm^-1): 30, 39, 42, 60, 76, 85, 96, 97, 114, 123, 145, 158, 181, 196, 218, 230, 239, 261, 302, 310, 335, 350, 404, 422, 446, 478, 487, 522, 546, 564, 591, 615, 632, 651, 661, 705, 727, 749, 777, 810, 830, 842, 877, 896, 908, 925, 950, 952, 960, 978, 981, 1010, 1022, 1024, 1034, 1044, 1066, 1075, 1096, 1100, 1141, 1173, 1174, 1198, 1205, 1222, 1239, 1247, 1258, 1269, 1289, 1300, 1309, 1311, 1321, 1328, 1341, 1369, 1380, 1390, 1413, 1454, 1455, 1480, 1483, 1495, 1497, 1509, 1566, 1685, 1703, 1747, 1815, 3062, 3065, 3071, 3074, 3077, 3085, 3090, 3128, 3136, 3137, 3145, 3145, 3145, 3155, 3166, 3241, 3334, 3552
Zero-point energy: 195.3 kcal/mol
Entropy at 298.15 K (vibrations below 60 cm^-1 counted as 60): 630.6 J/(mol K)
Rotational constants (GHz): 0.348, 0.217, 0.204

### C=CCC(=O)[C@@H]1CC[C@@](OC)(C(N)=O)C[C@H]1[C@H](O)NC(C)=O, C15H24N2O5

Harmonic vibrations (cm^-1): 29, 32, 41, 47, 48, 60, 68, 72, 92, 102, 131, 145, 153, 169, 182, 196, 207, 219, 247, 254, 272, 292, 319, 329, 363, 378, 399, 417, 429, 446, 476, 513, 526, 531, 534, 559, 573, 595, 620, 631, 636, 650, 700, 730, 746, 767, 825, 853, 907, 931, 942, 945, 951, 966, 980, 1003, 1017, 1022, 1025, 1062, 1071, 1077, 1085, 1090, 1100, 1114, 1120, 1151, 1153, 1163, 1187, 1194, 1203, 1236, 1240, 1266, 1281, 1286, 1292, 1300, 1318, 1329, 1331, 1349, 1374, 1376, 1384, 1397, 1406, 1409, 1414, 1445, 1453, 1472, 1480, 1480, 1482, 1497, 1498, 1501, 1510, 1525, 1545, 1599, 1692, 1733, 1755, 1762, 3015, 3018, 3021, 3026, 3043, 3048, 3052, 3057, 3069, 3092, 3092, 3106, 3114, 3133, 3136, 3140, 3146, 3157, 3160, 3242, 3606, 3610, 3749, 3761
Zero-point energy: 244.6 kcal/mol
Entropy at 298.15 K (vibrations below 60 cm^-1 counted as 60): 686.6 J/(mol K)
Rotational constants (GHz): 0.352, 0.198, 0.148

### C=CCC(=O)[C@@H]1OCNC[C@@H]1CO, C9H15NO3

Harmonic vibrations (cm^-1): 44, 56, 93, 96, 137, 168, 187, 198, 215, 292, 334, 362, 392, 407, 422, 467, 541, 565, 574, 635, 652, 697, 794, 852, 890, 929, 930, 940, 947, 957, 980, 1020, 1032, 1038, 1058, 1105, 1122, 1128, 1169, 1195, 1198, 1228, 1266, 1276, 1284, 1310, 1321, 1329, 1345, 1364, 1386, 1392, 1400, 1417, 1447, 1453, 1469, 1491, 1504, 1507, 1516, 1691, 1761, 2931, 3004, 3009, 3037, 3046, 3058, 3095, 3095, 3120, 3142, 3146, 3190, 3240, 3547, 3813
Zero-point energy: 150.7 kcal/mol
Entropy at 298.15 K (vibrations below 60 cm^-1 counted as 60): 471.5 J/(mol K)
Rotational constants (GHz): 1.252, 0.589, 0.538